**Conformers of CO[C@@](O)(Cc1ccco1)C(N)=O, computed (isolated molecules, atoms numbered as in the SMILES, hydrogens last, machine-learned potential, ±0.4 kJ/mol)**

| conformer | shape | ΔE (kJ/mol) |
| --- | --- | --- |
| 1 | C1-O2-C3-O4 53°; O2-C3-O4-H17 -131°; O2-C3-C5-C6 71°; C3-C5-C6-C7 116°; O2-C3-C11-N12 -40°; hydrogen bond O4-H···O13 1.97 Å | 0.0 |
| 2 | C1-O2-C3-O4 57°; O2-C3-O4-H17 -112°; O2-C3-C5-C6 32°; C3-C5-C6-C7 -109°; O2-C3-C11-N12 -61°; hydrogen bond O4-H···O13 1.89 Å | 0.2 |
| 3 | C1-O2-C3-O4 65°; O2-C3-O4-H17 73°; O2-C3-C5-C6 -57°; C3-C5-C6-C7 116°; O2-C3-C11-N12 124° | 1.5 |
| 4 | C1-O2-C3-O4 66°; O2-C3-O4-H17 80°; O2-C3-C5-C6 -173°; C3-C5-C6-C7 -94°; O2-C3-C11-N12 121° | 4.1 |
| 5 | C1-O2-C3-O4 51°; O2-C3-O4-H17 -128°; O2-C3-C5-C6 -59°; C3-C5-C6-C7 -73°; O2-C3-C11-N12 -44°; hydrogen bond O4-H···O13 1.97 Å | 4.3 |